Computed conformers (isolated molecules, atoms numbered as in the SMILES, hydrogens last, ±0.4 kJ/mol)

CC[C@@H]1CS[C@@H](O)C[C@@H](C(F)(F)F)[C@H]([Si](C)(C)C)C1

conformer	shape	energy above the lowest (kJ/mol)
1	C1-C2-C3-C4 -57°; S5-C6-O7-H29 -53°; C8-C9-C10-F11 -180°; C9-C14-Si15-C16 -74°	0.0
2	C1-C2-C3-C4 -61°; S5-C6-O7-H29 -40°; C8-C9-C10-F11 -174°; C9-C14-Si15-C16 179°	1.5
3	C1-C2-C3-C4 -161°; S5-C6-O7-H29 -54°; C8-C9-C10-F11 60°; C9-C14-Si15-C16 52°	2.9
4	C1-C2-C3-C4 -164°; S5-C6-O7-H29 -40°; C8-C9-C10-F11 62°; C9-C14-Si15-C16 -71°	4.0

CC[C@@H]1CS[C@@H](O)C[C@H](C(F)(F)F)[C@@H]([Si](C)(C)C)C1

conformer	shape	energy above the lowest (kJ/mol)
1	C1-C2-C3-C4 -72°; S5-C6-O7-H29 -55°; C8-C9-C10-F11 -61°; C9-C14-Si15-C16 -56°	0.0
2	C1-C2-C3-C4 -53°; S5-C6-O7-H29 -42°; C8-C9-C10-F11 154°; C9-C14-Si15-C16 -79°	1.8
3	C1-C2-C3-C4 58°; S5-C6-O7-H29 -55°; C8-C9-C10-F11 -61°; C9-C14-Si15-C16 71°	3.1
4	C1-C2-C3-C4 -145°; S5-C6-O7-H29 -44°; C8-C9-C10-F11 36°; C9-C14-Si15-C16 -82°	6.5

CC[C@@H]1CS[C@@H](O)C[C@H](C(F)(F)F)[C@H]([Si](C)(C)C)C1

conformer	shape	energy above the lowest (kJ/mol)
1	C1-C2-C3-C4 -174°; S5-C6-O7-H29 -53°; C8-C9-C10-F11 166°; C9-C14-Si15-C16 -84°	0.0
2	C1-C2-C3-C4 -60°; S5-C6-O7-H29 -42°; C8-C9-C10-F11 -49°; C9-C14-Si15-C16 166°	8.4
3	C1-C2-C3-C4 -64°; S5-C6-O7-H29 -38°; C8-C9-C10-F11 50°; C9-C14-Si15-C16 152°	13.3
4	C1-C2-C3-C4 -173°; S5-C6-O7-H29 -37°; C8-C9-C10-F11 169°; C9-C14-Si15-C16 153°	13.8